Calculated positions (Å), relaxed molecules. Atoms in the order of the SMILES, hydrogens last

| atom | x (Å) | y (Å) | z (Å) |
| --- | --- | --- | --- |
| C1 | -0.634 | -2.595 | -1.681 |
| C2 | -1.195 | -1.576 | -1.366 |
| C3 | -1.833 | -0.325 | -0.960 |
| C4 | -0.807 | 0.695 | -0.493 |
| C5 | -1.386 | 1.935 | 0.216 |
| O6 | -2.107 | 2.838 | -0.096 |
| N7 | -0.784 | 1.576 | 1.402 |
| C8 | -0.120 | 0.407 | 0.865 |
| S9 | 1.663 | 0.614 | 0.892 |
| C10 | 2.248 | -0.911 | 0.230 |
| O11 | 2.007 | 1.671 | -0.010 |
| O12 | 2.037 | 0.698 | 2.275 |
| H13 | -0.163 | -3.501 | -1.975 |
| H14 | -2.395 | 0.095 | -1.794 |
| H15 | -2.549 | -0.524 | -0.160 |
| H16 | -0.103 | 0.960 | -1.279 |
| H17 | -0.645 | 2.067 | 2.271 |
| H18 | -0.361 | -0.539 | 1.352 |
| H19 | 1.951 | -1.723 | 0.888 |
| H20 | 3.331 | -0.822 | 0.199 |
| H21 | 1.843 | -1.043 | -0.770 |

Bonds of each atom but hydrogen, with their lengths:
C1: C2 1.205, H13 1.063
C2: C1 1.205, C3 1.462
C3: C2 1.462, C4 1.520, H14 1.090, H15 1.092
C4: C3 1.520, C5 1.541, C8 1.549, H16 1.088
C5: C4 1.541, O6 1.197, N7 1.378
O6: C5 1.197
N7: C5 1.378, C8 1.448, H17 1.008
C8: C4 1.549, N7 1.448, S9 1.795, H18 1.091
S9: C8 1.795, C10 1.762, O11 1.431, O12 1.435
C10: S9 1.762, H19 1.087, H20 1.087, H21 1.087
O11: S9 1.431
O12: S9 1.435

Double bonds: C5=O6, S9=O11, S9=O12
Triple bond: C1#C2

SMILES: C#CC[C@H]1C(=O)N[C@@H]1S(C)(=O)=O

---

| atom | x (Å) | y (Å) | z (Å) |
| --- | --- | --- | --- |
| C1 | 2.432 | -0.076 | -2.122 |
| C2 | 1.267 | 0.325 | -1.617 |
| C3 | 1.039 | 0.650 | -0.169 |
| C4 | 0.043 | -0.281 | 0.459 |
| C5 | -1.131 | 0.117 | 0.968 |
| C6 | -2.100 | -0.772 | 1.563 |
| N7 | -3.215 | -0.294 | 2.038 |
| N8 | -4.186 | 0.139 | 2.448 |
| H9 | 3.309 | -0.174 | -1.496 |
| H10 | 2.540 | -0.310 | -3.171 |
| H11 | 0.402 | 0.409 | -2.266 |
| H12 | 1.993 | 0.592 | 0.360 |
| H13 | 0.673 | 1.675 | -0.072 |
| H14 | 0.301 | -1.335 | 0.471 |
| H15 | -1.392 | 1.170 | 0.950 |
| H16 | -1.975 | -1.837 | 1.656 |

Bonds of each atom but hydrogen, with their lengths:
C1: C2 1.332, H9 1.082, H10 1.080
C2: C1 1.332, C3 1.501, H11 1.085
C3: C2 1.501, C4 1.501, H12 1.092, H13 1.093
C4: C3 1.501, C5 1.340, H14 1.085
C5: C4 1.340, C6 1.443, H15 1.085
C6: C5 1.443, N7 1.303, H16 1.076
N7: C6 1.303, N8 1.139
N8: N7 1.139

Double bonds: C1=C2, C4=C5, C6=N7, N7=N8

SMILES: C=CC/C=C/C=[N+]=[N-]